# Calculated conformers of C=C[C@@H]1CO[C@H](C(=O)OC)C1 (isolated molecules, atoms numbered as in the SMILES, hydrogens last, ±0.1 kcal/mol)

conformer: shape | relative energy (kcal/mol)
1: C1-C2-C3-C4 -121°; O5-C6-C7-O8 -32°; C6-C7-O9-C10 176° | 0.00
2: C1-C2-C3-C4 -120°; O5-C6-C7-O8 147°; C6-C7-O9-C10 -177° | 0.29
3: C1-C2-C3-C4 -128°; O5-C6-C7-O8 -24°; C6-C7-O9-C10 177° | 1.13
4: C1-C2-C3-C4 7°; O5-C6-C7-O8 -164°; C6-C7-O9-C10 180° | 1.56